# Deprotonation enthalpy by substituent, calculated (isolated molecules, 298.15 K, from a machine-learned potential, ±0.02 eV)

| substituent | molecule | product | deprotonation enthalpy (eV) |
| --- | --- | --- | --- |
| methylsulfinyl | CS(=O)c1cccc(CC=O)c1 | CS(=O)c1cccc([CH-]C=O)c1 | 14.647 |
| peroxycarboxy | O=CCc1cccc(C(=O)OO)c1 | O=C[CH-]c1cccc(C(=O)OO)c1 | 14.667 |
| azido | [N-]=[N+]=Nc1cccc(CC=O)c1 | [N-]=[N+]=Nc1cccc([CH-]C=O)c1 | 14.781 |
| chloromethyl | O=CCc1cccc(CCl)c1 | O=C[CH-]c1cccc(CCl)c1 | 14.848 |
| ethynyl | C#Cc1cccc(CC=O)c1 | C#Cc1cccc([CH-]C=O)c1 | 14.867 |
| oxiranyl | O=CCc1cccc(C2CO2)c1 | O=C[CH-]c1cccc(C2CO2)c1 | 14.998 |
| tert-butyl | CC(C)(C)c1cccc(CC=O)c1 | CC(C)(C)c1cccc([CH-]C=O)c1 | 15.018 |
| H | O=CCc1ccccc1 | O=C[CH-]c1ccccc1 | 15.051 |
| amino | Nc1cccc(CC=O)c1 | Nc1cccc([CH-]C=O)c1 | 15.075 |